**Enthalpies of isomers of C9H16F3NO (calculated, gas phase, 298.15 K, from a machine-learned potential, ±0.2 kcal/mol)**

isomer: relative enthalpy (kcal/mol)
CC[C@H]1C[C@](C)(C(F)(F)F)C[C@]1(N)O: 0.7
CC[C@H]1C[C@@](C)(C(F)(F)F)C[C@@]1(N)O: 1.2
CC[C@H]1C[C@@](C)(C(F)(F)F)C[C@]1(N)O: 0.7
CC[C@H]1C[C@](C)(C(F)(F)F)C[C@@]1(N)O: 0.0